**Calculated enthalpies of homolysis of OCCOc1cccc(F)c1 (isolated molecules, 298.15 K, machine-learned potential, ±0.5 kcal/mol)**

bond: radicals formed, enthalpy of homolysis (kcal/mol)
- C-O: hydroxyl radical ([OH]) + [CH2]COc1cccc(F)c1, 95.9
- C-C: [CH2]O + [CH2]Oc1cccc(F)c1, 86.3
- C-O: [CH2]CO + [O]c1cccc(F)c1, 69.3
- C-O: [O]CCO + Fc1c[c]ccc1, 102.3
- C-F: OCCOc1c[c]ccc1 + fluorine atom ([F]), 126.4
- O-H: [O]CCOc1cccc(F)c1 + hydrogen atom ([H]), 107.1
- C-H: O[CH]COc1cccc(F)c1 + hydrogen atom ([H]), 95.8
- C-H: OC[CH]Oc1cccc(F)c1 + hydrogen atom ([H]), 97.5
- C-H: OCCOc1[c]ccc(F)c1 + hydrogen atom ([H]), 113.7
- C-H: OCCOc1c[c]cc(F)c1 + hydrogen atom ([H]), 113.0
- C-H: OCCOc1cc[c]c(F)c1 + hydrogen atom ([H]), 116.3
- C-H: OCCOc1[c]c(F)ccc1 + hydrogen atom ([H]), 115.5